Bonds broken and formed (computed, isolated molecules, 298.15 K, bond dissociation enthalpies in kcal/mol, machine-learned potential, ±0.5 kcal/mol):

O=[N+]([O-])c1cnccn1 + OO -> O + O=[N+]([O-])c1nccnc1O: ΔH -75.4 kcal/mol
  broken: H-C in O=[N+]([O-])c1cnccn1 109.6, O-O in OO 50.1
  formed: H-O in O 118.6, C-O in O=[N+]([O-])c1nccnc1O 116.5